Bond strengths, computed (isolated molecules, 298.15 K, some bonds left out, ±0.02 eV)

CCc1ccc2cc(CC)oc2c1:

bond,radicals formed,bond dissociation enthalpy (eV)
C-C,[CH2]c1cc2ccc(CC)cc2o1 + methyl radical ([CH3]),3.216
C-C,methyl radical ([CH3]) + [CH2]c1ccc2cc(CC)oc2c1,3.317
C-H,C[CH]c1cc2ccc(CC)cc2o1 + hydrogen atom ([H]),3.650
C-H,C[CH]c1ccc2cc(CC)oc2c1 + hydrogen atom ([H]),3.747
C-H,[CH2]Cc1ccc2cc(CC)oc2c1 + hydrogen atom ([H]),4.406
C-C,ethyl radical ([CH2]C) + CCc1cc2cc[c]cc2o1,4.430
C-H,[CH2]Cc1cc2ccc(CC)cc2o1 + hydrogen atom ([H]),4.436
C-C,CCc1ccc2c[c]oc2c1 + ethyl radical ([CH2]C),4.859
C-H,CCc1[c]cc2cc(CC)oc2c1 + hydrogen atom ([H]),4.900
C-H,CCc1c[c]c2cc(CC)oc2c1 + hydrogen atom ([H]),4.906
C-H,CCc1[c]c2oc(CC)cc2cc1 + hydrogen atom ([H]),4.977
C-H,CCc1ccc2[c]c(CC)oc2c1 + hydrogen atom ([H]),5.201

CC(=O)OCOC(=O)C(O)C(F)(F)F:

bond,radicals formed,bond dissociation enthalpy (eV)
C-C,CC(=O)OCOC(=O)[CH]O + F[C](F)F,3.494
C-C,CC(=O)OCO[C]=O + O[CH]C(F)(F)F,3.764
C-O,CC([O])=O + [CH2]OC(=O)C(O)C(F)(F)F,3.898
C-H,CC(=O)OCOC(=O)[C](O)C(F)(F)F + hydrogen atom ([H]),3.924
C-O,[CH2]OC(C)=O + [O]C(=O)C(O)C(F)(F)F,4.062
C-O,CC(=O)OCOC(=O)[CH]C(F)(F)F + hydroxyl radical ([OH]),4.071
C-C,methyl radical ([CH3]) + O=[C]OCOC(=O)C(O)C(F)(F)F,4.154
C-O,acetyl radical (C[C]=O) + [O]COC(=O)C(O)C(F)(F)F,4.182
C-O,CC(=O)OC[O] + O=[C]C(O)C(F)(F)F,4.255
C-H,[CH2]C(=O)OCOC(=O)C(O)C(F)(F)F + hydrogen atom ([H]),4.275
C-H,CC(=O)O[CH]OC(=O)C(O)C(F)(F)F + hydrogen atom ([H]),4.394
O-H,CC(=O)OCOC(=O)C([O])C(F)(F)F + hydrogen atom ([H]),4.910
C-F,CC(=O)OCOC(=O)C(O)[C](F)F + fluorine atom ([F]),5.477

C=CC=C(C(=O)P(C)C)C1CO1:

bond,radicals formed,bond dissociation enthalpy (eV)
C-P,C=CC=C([C]=O)C1CO1 + C[P]C,2.747
C-P,C=CC=C(C(=O)[P]C)C1CO1 + methyl radical ([CH3]),3.149
C-H,C=CC=C([C]1CO1)C(=O)P(C)C + hydrogen atom ([H]),3.796
C-C,C=CC=[C]C1CO1 + CP(C)[C]=O,3.818
C-H,[CH2]P(C)C(=O)C(=CC=C)C1CO1 + hydrogen atom ([H]),4.199
C-H,C=[C]C=C(C(=O)P(C)C)C1CO1 + hydrogen atom ([H]),4.214
C-H,C=C[C]=C(C(=O)P(C)C)C1CO1 + hydrogen atom ([H]),4.371
C-H,C=CC=C(C(=O)P(C)C)C1[CH]O1 + hydrogen atom ([H]),4.544
C-C,C=CC=[C]C(=O)P(C)C + [CH]1CO1,4.575
C-H,[CH]=CC=C(C(=O)P(C)C)C1CO1 + hydrogen atom ([H]),4.851
C-C,vinyl radical ([CH]=C) + [CH]=C(C(=O)P(C)C)C1CO1,5.018

CC(=O)COC(=O)CP(C)(C)=O:

bond,radicals formed,bond dissociation enthalpy (eV)
C-C,acetyl radical (C[C]=O) + [CH2]OC(=O)CP(C)(C)=O,3.646
C-P,[CH2]C(=O)OCC(C)=O + C[P](C)=O,3.650
C-O,[CH2]C(C)=O + CP(C)(=O)CC([O])=O,3.680
C-C,methyl radical ([CH3]) + CP(C)(=O)CC(=O)OC[C]=O,3.769
C-P,CC(=O)COC(=O)C[P](C)=O + methyl radical ([CH3]),3.850
C-H,CC(=O)[CH]OC(=O)CP(C)(C)=O + hydrogen atom ([H]),4.036
C-H,[CH2]C(=O)COC(=O)CP(C)(C)=O + hydrogen atom ([H]),4.197
C-C,CC(=O)CO[C]=O + [CH2]P(C)(C)=O,4.244
C-H,CC(=O)COC(=O)[CH]P(C)(C)=O + hydrogen atom ([H]),4.315
C-O,CC(=O)C[O] + CP(C)(=O)C[C]=O,4.436
C-H,[CH2]P(C)(=O)CC(=O)OCC(C)=O + hydrogen atom ([H]),4.469

CC(=O)COC(=O)OCOc1ccccc1:

bond,radicals formed,bond dissociation enthalpy (eV)
C-O,[CH2]OC(=O)OCC(C)=O + phenoxy radical ([O]c1ccccc1),3.041
C-C,acetyl radical (C[C]=O) + [CH2]OC(=O)OCOc1ccccc1,3.561
C-O,[CH2]C(C)=O + [O]C(=O)OCOc1ccccc1,3.591
C-C,methyl radical ([CH3]) + O=[C]COC(=O)OCOc1ccccc1,3.719
C-O,CC(=O)COC([O])=O + [CH2]Oc1ccccc1,3.975
C-H,[CH2]C(=O)COC(=O)OCOc1ccccc1 + hydrogen atom ([H]),4.192
C-O,CC(=O)COC(=O)OC[O] + phenyl radical ([c]1ccccc1),4.320
C-H,CC(=O)COC(=O)O[CH]Oc1ccccc1 + hydrogen atom ([H]),4.353
C-O,CC(=O)C[O] + O=[C]OCOc1ccccc1,4.384
C-O,CC(=O)CO[C]=O + [O]COc1ccccc1,4.385
C-H,CC(=O)COC(=O)OCOc1c[c]ccc1 + hydrogen atom ([H]),4.884
C-H,CC(=O)COC(=O)OCOc1[c]cccc1 + hydrogen atom ([H]),4.909
C-H,CC(=O)COC(=O)OCOc1cc[c]cc1 + hydrogen atom ([H]),4.928

COC(=O)c1cccc(OCCl)c1:

bond,radicals formed,bond dissociation enthalpy (eV)
C-O,COC(=O)c1cccc([O])c1 + [CH2]Cl,2.888
C-Cl,[CH2]Oc1cccc(C(=O)OC)c1 + chlorine atom ([Cl]),3.581
C-O,methyl radical ([CH3]) + [O]C(=O)c1cccc(OCCl)c1,3.812
C-H,COC(=O)c1cccc(O[CH]Cl)c1 + hydrogen atom ([H]),4.209
C-H,[CH2]OC(=O)c1cccc(OCCl)c1 + hydrogen atom ([H]),4.304
C-O,COC(=O)c1c[c]ccc1 + [O]CCl,4.343
C-O,methoxy radical (C[O]) + O=[C]c1cccc(OCCl)c1,4.368
C-C,CO[C]=O + ClCOc1c[c]ccc1,4.672
C-H,COC(=O)c1c[c]cc(OCCl)c1 + hydrogen atom ([H]),4.907
C-H,COC(=O)c1cc[c]c(OCCl)c1 + hydrogen atom ([H]),4.914
C-H,COC(=O)c1[c]c(OCCl)ccc1 + hydrogen atom ([H]),4.940
C-H,COC(=O)c1[c]ccc(OCCl)c1 + hydrogen atom ([H]),4.973

NCCOC1CCCCO1:

bond,radicals formed,bond dissociation enthalpy (eV)
C-C,[CH2]N + [CH2]OC1CCCCO1,3.469
C-N,amino radical ([NH2]) + [CH2]COC1CCCCO1,3.736
C-O,[CH2]CN + [O]C1CCCCO1,3.764
C-O,NCC[O] + [CH]1CCCCO1,3.916
C-H,N[CH]COC1CCCCO1 + hydrogen atom ([H]),3.972
C-H,NCCO[C]1CCCCO1 + hydrogen atom ([H]),4.104
C-H,NCCOC1CCC[CH]O1 + hydrogen atom ([H]),4.172
C-H,NC[CH]OC1CCCCO1 + hydrogen atom ([H]),4.182
C-H,NCCOC1C[CH]CCO1 + hydrogen atom ([H]),4.289
N-H,[NH]CCOC1CCCCO1 + hydrogen atom ([H]),4.319
C-H,NCCOC1CC[CH]CO1 + hydrogen atom ([H]),4.357
C-H,NCCOC1[CH]CCCO1 + hydrogen atom ([H]),4.408

CC1CCN(C(N)=O)CC1:

bond,radicals formed,bond dissociation enthalpy (eV)
C-C,methyl radical ([CH3]) + NC(=O)N1CC[CH]CC1,3.873
C-N,CC1CC[N]CC1 + N[C]=O,3.886
C-H,CC1C[CH]N(C(N)=O)CC1 + hydrogen atom ([H]),3.980
C-N,CC1CCN([C]=O)CC1 + amino radical ([NH2]),4.085
C-H,C[C]1CCN(C(N)=O)CC1 + hydrogen atom ([H]),4.216
C-H,CC1[CH]CN(C(N)=O)CC1 + hydrogen atom ([H]),4.380
C-H,[CH2]C1CCN(C(N)=O)CC1 + hydrogen atom ([H]),4.431
N-H,CC1CCN(C([NH])=O)CC1 + hydrogen atom ([H]),4.610